Enthalpies of isomers of C5H11FSi (computed, isolated molecules, 298.15 K, machine-learned potential, ±0.7 kJ/mol)

isomer	relative enthalpy (kJ/mol)
C[Si](C)(C)/C=C\F	1.6
C[Si](C)(C)/C=C/F	0.0